Conformers (computed, isolated molecules, atoms numbered as in the SMILES, hydrogens last, machine-learned potential, ±0.004 eV)

CCOC(=O)[C@@H]1CCC[C@H]2CCC[C@@H]21

{"conformer": "1", "shape": "C1-C2-O3-C4 -179°; C2-O3-C4-O5 -1°; O3-C4-C6-C7 -86°; C4 on C6 axial; C11 on C10 equatorial; C13 on C14 equatorial", "relative_energy_ev": 0.000}
{"conformer": "2", "shape": "C1-C2-O3-C4 180°; C2-O3-C4-O5 0°; O3-C4-C6-C7 43°; C4 on C6 axial; C11 on C10 equatorial; C13 on C14 equatorial", "relative_energy_ev": 0.048}
{"conformer": "3", "shape": "C1-C2-O3-C4 -83°; C2-O3-C4-O5 -2°; O3-C4-C6-C7 38°; C4 on C6 axial; C11 on C10 equatorial; C13 on C14 equatorial", "relative_energy_ev": 0.049}
{"conformer": "4", "shape": "C1-C2-O3-C4 82°; C2-O3-C4-O5 1°; O3-C4-C6-C7 42°; C4 on C6 axial; C11 on C10 equatorial; C13 on C14 equatorial", "relative_energy_ev": 0.057}
{"conformer": "5", "shape": "C1-C2-O3-C4 83°; C2-O3-C4-O5 1°; O3-C4-C6-C7 118°; C4 on C6 axial; C11 on C10 equatorial; C13 on C14 equatorial", "relative_energy_ev": 0.076}

CCOC(=O)[C@@H]1CCC[C@H]2CCC[C@H]21

{"conformer": "1", "shape": "C1-C2-O3-C4 -81°; C2-O3-C4-O5 -3°; O3-C4-C6-C7 -87°; C4 on C6 equatorial; C11 on C10 axial; C13 on C14 equatorial", "relative_energy_ev": 0.000}
{"conformer": "2", "shape": "C1-C2-O3-C4 -179°; C2-O3-C4-O5 -2°; O3-C4-C6-C7 -86°; C4 on C6 equatorial; C11 on C10 axial; C13 on C14 equatorial", "relative_energy_ev": 0.001}
{"conformer": "3", "shape": "C1-C2-O3-C4 -83°; C2-O3-C4-O5 -2°; O3-C4-C6-C7 54°; C4 on C6 equatorial; C11 on C10 axial; C13 on C14 equatorial", "relative_energy_ev": 0.015}
{"conformer": "4", "shape": "C1-C2-O3-C4 82°; C2-O3-C4-O5 1°; O3-C4-C6-C7 57°; C4 on C6 equatorial; C11 on C10 axial; C13 on C14 equatorial", "relative_energy_ev": 0.020}